# Geometry (calculated, isolated molecules, Å, at the energy minimum)

## C[Si](C)(C)c1cc2cnccc2nn1, C10H13N3Si

27
C[Si](C)(C)c1cc2cnccc2nn1 C10H13N3Si
C -2.80 -0.86 -0.94
Si -1.04 -1.03 -1.52
C -0.80 -0.21 -3.18
C -0.51 -2.81 -1.58
C 0.07 -0.15 -0.28
C -0.36 0.50 0.86
C 0.60 1.09 1.69
C 0.32 1.79 2.90
N 1.25 2.33 3.65
C 2.55 2.22 3.24
C 2.94 1.57 2.10
C 1.94 0.98 1.29
N 2.32 0.34 0.15
N 1.41 -0.21 -0.60
H -3.48 -1.37 -1.63
H -2.94 -1.31 0.05
H -3.11 0.18 -0.89
H -1.35 -0.74 -3.96
H 0.26 -0.21 -3.45
H -1.15 0.82 -3.16
H -1.06 -3.36 -2.35
H 0.55 -2.88 -1.81
H -0.69 -3.31 -0.63
H -1.41 0.54 1.12
H -0.70 1.88 3.23
H 3.27 2.68 3.89
H 3.97 1.50 1.81

Rotational constants (GHz): 1.518, 0.337, 0.302

## C[Si](C)(C)CCOO, C5H14O2Si

22
C[Si](C)(C)CCOO C5H14O2Si
C 0.39 0.61 -2.05
Si 0.61 0.70 -0.20
C 2.06 -0.35 0.32
C 0.88 2.47 0.32
C -0.95 0.08 0.66
C -1.30 -1.36 0.34
O -2.49 -1.66 1.06
O -2.85 -3.02 0.70
H -0.48 1.18 -2.38
H 0.25 -0.42 -2.38
H 1.26 1.00 -2.56
H 2.20 -0.32 1.40
H 2.99 0.02 -0.14
H 1.93 -1.39 0.02
H 0.99 2.55 1.41
H 1.79 2.88 -0.13
H 0.05 3.11 0.03
H -0.82 0.19 1.74
H -1.79 0.72 0.37
H -0.51 -2.04 0.65
H -1.49 -1.51 -0.72
H -2.75 -3.45 1.55

Rotational constants (GHz): 2.897, 0.707, 0.698

## CC(C)(C)c1cccc(CO)c1C(=O)/C=C/n1nnc(N)n1, C15H19N5O2

41
CC(C)(C)c1cccc(CO)c1C(=O)/C=C/n1nnc(N)n1 C15H19N5O2
C 1.12 -0.01 2.11
C 2.22 -0.34 1.09
C 3.44 0.51 1.46
C 2.62 -1.82 1.25
C 1.78 -0.11 -0.36
C 2.62 0.59 -1.23
C 2.34 0.71 -2.59
C 1.23 0.08 -3.13
C 0.36 -0.62 -2.30
C -0.79 -1.38 -2.90
O -0.50 -2.76 -3.05
C 0.62 -0.68 -0.92
C -0.44 -1.40 -0.14
O -0.43 -2.62 -0.01
C -1.59 -0.63 0.37
C -1.69 0.69 0.14
N -2.77 1.45 0.58
N -2.83 2.75 0.35
N -3.95 3.17 0.87
C -4.54 2.07 1.41
N -5.71 2.14 2.11
N -3.83 0.97 1.25
H 0.29 -0.71 2.07
H 1.54 -0.08 3.12
H 0.74 1.00 1.97
H 3.69 0.32 2.50
H 4.31 0.25 0.86
H 3.24 1.57 1.35
H 2.96 -2.01 2.27
H 3.44 -2.06 0.57
H 1.79 -2.49 1.03
H 3.51 1.07 -0.85
H 3.01 1.27 -3.22
H 1.03 0.13 -4.19
H -1.70 -1.24 -2.31
H -0.99 -1.00 -3.90
H -0.33 -3.12 -2.17
H -2.36 -1.17 0.90
H -0.96 1.27 -0.38
H -6.22 1.28 2.17
H -6.28 2.94 1.87

Rotational constants (GHz): 0.408, 0.174, 0.155

## CC(C)(C)c1cccc(CO)c1C(=O)/C=C\n1nnc(N)n1, C15H19N5O2

41
CC(C)(C)c1cccc(CO)c1C(=O)/C=C\n1nnc(N)n1 C15H19N5O2
C -0.74 3.25 -1.13
C -1.20 2.14 -0.18
C -2.73 2.19 -0.11
C -0.70 2.43 1.24
C -0.72 0.79 -0.74
C -1.62 -0.04 -1.41
C -1.22 -1.24 -1.99
C 0.10 -1.65 -1.93
C 1.03 -0.85 -1.27
C 2.48 -1.30 -1.29
O 2.64 -2.67 -0.95
C 0.62 0.34 -0.65
C 1.68 1.11 0.07
O 2.22 2.09 -0.42
C 2.21 0.64 1.39
C 1.87 -0.41 2.13
N 0.78 -1.28 1.85
N -0.48 -0.94 1.96
N -1.18 -2.00 1.65
C -0.28 -2.97 1.36
N -0.64 -4.21 0.92
N 0.97 -2.56 1.50
H 0.34 3.29 -1.20
H -1.10 4.22 -0.78
H -1.14 3.08 -2.13
H -3.03 3.14 0.34
H -3.14 1.38 0.50
H -3.19 2.15 -1.10
H -0.93 1.60 1.91
H 0.37 2.62 1.27
H -1.19 3.33 1.61
H -2.65 0.25 -1.49
H -1.96 -1.86 -2.49
H 0.42 -2.57 -2.38
H 2.86 -1.19 -2.30
H 3.10 -0.67 -0.64
H 2.24 -2.80 -0.08
H 3.04 1.24 1.74
H 2.42 -0.67 3.02
H 0.04 -4.93 1.07
H -1.58 -4.47 1.15

Rotational constants (GHz): 0.427, 0.274, 0.254

## NC(=O)c1cccc(C(F)F)c1/C=N/[C@H]1CCS[C@H]2OCCC[C@H]12, C17H20F2N2O2S

44
NC(=O)c1cccc(C(F)F)c1/C=N/[C@H]1CCS[C@H]2OCCC[C@H]12 C17H20F2N2O2S
N -4.90 0.11 1.35
C -3.63 -0.32 1.55
O -2.91 0.15 2.42
C -3.20 -1.45 0.67
C -4.08 -2.50 0.45
C -3.69 -3.60 -0.29
C -2.41 -3.64 -0.84
C -1.52 -2.59 -0.64
C -0.17 -2.66 -1.31
F 0.01 -3.87 -1.90
F -0.12 -1.74 -2.32
C -1.90 -1.48 0.13
C -1.00 -0.33 0.40
N 0.26 -0.45 0.47
C 1.02 0.73 0.84
C 1.59 0.49 2.24
C 2.40 1.67 2.74
S 3.85 2.01 1.71
C 2.94 2.22 0.16
O 3.94 2.47 -0.80
C 3.38 2.78 -2.07
C 2.56 1.62 -2.60
C 1.48 1.24 -1.59
C 2.10 1.00 -0.21
H -5.39 -0.12 0.51
H -5.21 0.91 1.88
H -5.06 -2.47 0.90
H -4.37 -4.43 -0.44
H -2.10 -4.49 -1.43
H 0.66 -2.47 -0.65
H -1.48 0.63 0.57
H 0.35 1.61 0.89
H 2.21 -0.40 2.21
H 0.76 0.30 2.92
H 2.79 1.47 3.74
H 1.79 2.57 2.80
H 2.29 3.10 0.26
H 2.75 3.68 -1.98
H 4.22 3.02 -2.72
H 3.22 0.77 -2.76
H 2.12 1.89 -3.56
H 0.75 2.06 -1.51
H 0.94 0.36 -1.91
H 2.77 0.14 -0.25

Rotational constants (GHz): 0.341, 0.128, 0.107

## NC(=O)c1cccc(C(F)F)c1/C=N/[C@H]1CCS[C@H]2OCCC[C@@H]12, C17H20F2N2O2S

44
NC(=O)c1cccc(C(F)F)c1/C=N/[C@H]1CCS[C@H]2OCCC[C@@H]12 C17H20F2N2O2S
N -3.22 -0.69 -4.25
C -2.44 -1.09 -3.20
O -2.92 -1.51 -2.16
C -0.97 -1.01 -3.44
C -0.46 -1.36 -4.69
C 0.90 -1.37 -4.92
C 1.77 -1.01 -3.90
C 1.28 -0.64 -2.65
C 2.26 -0.21 -1.59
F 3.54 -0.29 -2.06
F 2.05 1.10 -1.27
C -0.10 -0.65 -2.40
C -0.67 -0.26 -1.09
N -0.09 -0.52 0.01
C -0.76 -0.08 1.22
C -1.03 -1.29 2.11
C -1.84 -0.89 3.33
S -0.97 0.28 4.40
C -0.64 1.57 3.13
O 0.07 2.62 3.72
C 1.41 2.30 4.07
C 2.21 1.81 2.88
C 1.51 0.62 2.24
C 0.07 1.01 1.90
H -4.21 -0.67 -4.09
H -2.84 -0.13 -4.98
H -1.14 -1.67 -5.47
H 1.29 -1.66 -5.88
H 2.84 -1.00 -4.07
H 2.20 -0.79 -0.67
H -1.64 0.24 -1.11
H -1.74 0.37 0.96
H -1.60 -2.02 1.52
H -0.09 -1.75 2.40
H -2.04 -1.76 3.96
H -2.80 -0.46 3.04
H -1.61 1.98 2.85
H 1.82 3.22 4.48
H 1.41 1.54 4.86
H 2.30 2.62 2.15
H 3.21 1.54 3.20
H 2.03 0.31 1.33
H 1.51 -0.22 2.93
H 0.12 1.85 1.19

Rotational constants (GHz): 0.365, 0.130, 0.104